Calculated bonds broken and formed (isolated molecules, 298.15 K, bond dissociation enthalpies in kJ/mol, machine-learned potential, ±2 kJ/mol):

NCCCC1CC1 + N (ammonia) -> NCC(N)CC1CC1 + [H][H] (hydrogen); broken C-H in NCCCC1CC1 415.7, N-H in N (ammonia) 448.6; formed C-N in NCC(N)CC1CC1 369.1, H-H in [H][H] (hydrogen) 435.4; ΔH 864.3 - 804.5 = 59.8 kJ/mol

COc1ccc(C=COCN(C)C)cc1 + Cl (hydrogen chloride) -> CN(C)COC=Cc1ccc(OCCl)cc1 + [H][H] (hydrogen); broken C-H in COc1ccc(C=COCN(C)C)cc1 410.1, Cl-H in Cl (hydrogen chloride) 431.1; formed C-Cl in CN(C)COC=Cc1ccc(OCCl)cc1 346.9, H-H in [H][H] (hydrogen) 435.4; ΔH 841.2 - 782.3 = 58.9 kJ/mol